Geometry (calculated, gas phase, Å, at the energy minimum):

24
C9H10N2O3
C 2.144 0.491 1.938
C 1.522 -0.098 0.841
C -0.844 2.454 -1.926
C 0.246 -0.634 0.995
H 3.135 0.913 1.832
H -0.708 2.576 -2.997
N 1.594 0.581 3.147
H 2.043 -0.128 -0.105
C 0.366 0.063 3.284
H -1.331 -0.934 2.429
H -0.073 0.144 4.270
H -1.794 2.863 -1.606
N -1.493 -1.963 0.158
C 0.197 0.367 -1.933
H -0.021 2.934 -1.403
C 0.066 -1.084 -1.536
H -0.611 -1.565 -2.238
C -0.458 -1.267 -0.141
O -0.893 1.062 -1.588
C -0.341 -0.542 2.259
O -2.105 -2.524 -0.962
O 1.146 0.841 -2.503
H -2.835 -3.008 -0.570
H 1.048 -1.541 -1.642

Structure: COC(=O)C/C(=N\O)c1ccncc1

33
C11H19NO2
O 2.497 1.400 -1.290
C -0.334 0.213 -1.411
H -2.073 -2.027 -1.675
H -1.833 -1.708 2.036
O -0.470 0.032 2.189
C 2.697 2.107 0.969
H 3.761 1.974 0.801
H -0.345 -2.299 -1.969
H 2.498 3.098 1.378
H 2.353 1.379 1.706
N -0.686 -0.270 -0.065
H 1.296 -2.107 -0.042
H 0.387 -3.423 0.705
H -1.274 2.438 0.813
H -2.154 -3.146 1.055
C -0.283 1.984 0.873
C -2.008 -2.066 1.029
H 0.180 2.340 1.789
H -1.247 2.154 -1.585
H -1.284 -3.474 -1.062
H 0.625 -0.222 -1.700
C -0.246 1.723 -1.549
H 0.697 -1.939 1.620
H -1.082 -0.147 -2.112
H -2.920 -1.609 0.643
C -0.834 -1.752 0.100
C -0.475 0.488 1.052
C -1.148 -2.410 -1.244
H 0.249 1.937 -2.495
C 1.956 1.895 -0.324
C 0.499 2.341 -0.383
C 0.472 -2.338 0.635
H 0.532 3.431 -0.485

Structure: CC(=O)[C@H]1CCN(C(C)(C)C)C(=O)C1

36
C14H16N4O2
H 0.004 0.473 3.235
H 3.237 -0.075 0.444
H -3.892 -0.787 -1.382
C 0.886 2.882 -0.701
H 1.337 -0.622 3.615
N 0.534 3.561 0.418
H 1.979 -2.591 0.464
C 1.453 0.228 1.634
O -0.403 -0.535 -3.831
C 1.074 0.309 3.116
N -2.434 -1.377 -3.498
H -1.376 -1.572 -5.333
C -2.842 -0.732 -1.100
C 1.017 -2.114 0.508
C -0.775 -0.221 -2.550
H -0.060 0.317 -1.950
C 0.701 -0.890 0.985
C -1.070 -1.871 0.217
O -0.649 -0.723 0.811
H -3.138 -1.911 0.689
N -0.131 -2.733 0.016
C -2.013 -0.724 -2.338
N 1.240 1.649 -0.428
C 0.673 2.698 1.480
C -1.452 -1.224 -4.319
C 1.112 1.520 0.940
H 3.516 0.748 1.984
H -2.689 0.192 -0.543
C 2.953 -0.046 1.494
H 1.613 1.123 3.602
H 0.223 4.513 0.463
H 0.860 3.327 -1.681
H 3.214 -0.995 1.963
H -2.650 -2.864 -0.717
H 0.443 2.992 2.487
C -2.495 -1.924 -0.192

Structure: CC(C)(c1c[nH]cn1)c1cnc(CCc2cocn2)o1

36
C12H19N3OS
C 0.377 1.506 -1.328
C 1.482 1.506 -3.590
H 1.698 1.984 0.343
C 0.503 -0.836 0.033
H -0.860 1.943 0.416
C 1.700 2.015 -0.742
H 0.134 -3.169 1.841
O 0.010 -1.993 -2.239
C 0.320 1.935 -2.810
H 0.347 0.678 1.585
H -1.608 0.022 3.000
C -0.796 2.207 -0.635
H 0.286 3.025 -2.839
H 1.842 3.056 -1.038
C -1.478 -2.129 2.838
H -0.577 1.551 -3.288
H -1.165 -2.226 3.878
H -1.742 1.931 -1.098
C -0.270 -2.158 1.913
H -0.666 3.288 -0.715
H -2.150 -2.952 2.589
C -0.707 -1.659 0.518
N 2.422 1.201 -4.188
C -2.174 -0.806 2.575
H 2.550 1.443 -1.114
H 1.262 -1.577 -0.248
H -3.194 -0.774 2.951
H -0.939 -2.468 -0.164
H 2.003 0.130 1.322
H -0.081 -2.252 -3.159
N 0.781 -1.222 2.363
H 1.647 -1.725 2.486
C 0.270 -0.016 -1.220
C 0.964 -0.187 1.340
S -2.229 -0.678 0.763
N 0.038 -0.596 -2.340

Structure: CC(C)(CC#N)/C(=N/O)[C@H]1CN[C@H]2CCS[C@H]21

36
C12H19N3OS
C -0.016 -0.846 -0.141
H -3.150 1.714 0.959
C -0.397 -1.845 -1.302
C -0.190 0.719 2.441
N -3.113 2.253 4.056
C -0.962 0.307 0.104
C 1.440 -0.499 -0.509
H 3.135 1.492 -2.572
H 3.201 -0.744 -3.392
H 0.416 1.560 2.102
C -2.751 2.067 2.974
H 3.593 -1.420 -1.804
H -1.397 1.630 -2.537
H 2.073 -1.215 0.024
H 4.361 0.830 -1.485
N -1.430 1.133 -0.752
H -0.783 -2.782 -0.905
C -1.417 0.535 1.542
H 1.359 -2.830 -1.673
H 0.962 -0.088 -2.536
S 2.217 1.122 -0.367
N 0.814 -2.096 -2.114
C 2.993 -0.671 -2.326
H -2.569 -0.513 3.043
H 0.010 -1.409 0.788
H 0.439 -0.169 2.450
H -3.135 -0.786 1.390
H -1.715 2.669 1.267
C -2.249 -0.664 2.013
H -1.674 -1.588 1.977
H -0.507 0.911 3.466
O -0.978 0.912 -2.058
C 3.327 0.743 -1.807
C -2.284 1.807 1.612
C 1.532 -0.837 -1.988
H -1.156 -1.402 -1.939

Structure: CC(C)(CC#N)/C(=N/O)[C@H]1CN[C@@H]2CCS[C@H]21